Geometry, computed (gas phase, Å, at the energy minimum)

33
C14H15N2OP
H -3.43 2.36 -1.96
H -1.25 2.00 -0.35
C 2.10 1.96 -1.48
C 2.84 0.38 0.31
C -0.96 0.87 -2.07
C 1.80 0.97 -0.39
H 3.41 -1.02 1.84
C -1.67 -0.50 3.18
H 0.86 -1.75 -3.96
C 0.19 -0.27 0.98
H 1.49 2.85 -1.39
H 3.86 0.63 0.06
H -1.82 1.55 -3.75
C 1.28 -0.86 1.65
H 1.91 1.53 -2.46
C 2.59 -0.54 1.31
H -2.73 -2.68 1.28
C -0.25 -0.15 -2.78
C 1.11 -1.86 2.67
C -1.72 -2.37 1.04
H -1.07 -1.25 3.69
N -2.08 1.35 -2.79
N 1.02 -2.68 3.48
H -1.56 -2.56 -0.02
C 0.34 -0.99 -3.42
H 3.15 2.25 -1.44
P -1.60 -0.56 1.34
H -1.37 0.49 3.51
O -2.55 2.58 -2.26
H -2.72 -0.64 3.46
H -1.01 -2.96 1.62
C -0.64 1.24 -0.82
C 0.47 0.63 -0.06
SMILES: C#C/C(=C\c1c(C)ccc(C#N)c1P(C)C)NO

44
C16H21N3O3Si
C 0.67 2.59 -2.84
O -3.33 -1.82 -1.96
H -4.77 -1.62 -0.02
H -1.80 -0.35 2.74
H -2.27 -4.08 0.99
C -0.50 0.40 0.06
C -0.08 1.58 -2.02
C -1.52 -0.38 -0.49
C 0.22 1.35 -0.67
H -0.52 -1.51 2.38
C 1.29 2.12 0.03
H -1.36 0.95 -3.63
C -4.19 -1.34 0.86
H -4.55 -1.93 1.71
C 4.10 -0.05 0.51
H 4.26 0.78 2.50
O -3.13 -0.52 -3.67
H 1.75 2.51 -2.67
H 5.16 -0.74 2.31
H 4.35 -0.98 -0.00
N -2.82 -0.87 -2.55
H -4.38 -0.29 1.09
H 0.60 5.75 0.34
C 4.27 -0.20 2.01
C -1.93 -3.40 0.20
H -0.85 -3.52 0.12
C 1.06 3.53 0.16
C -1.60 -1.35 2.36
N 2.36 1.64 0.55
H 4.66 0.77 0.07
C -1.09 0.82 -2.59
C 0.80 4.71 0.25
O 2.03 -0.44 1.58
H 2.13 -0.22 -0.46
H 3.21 -1.90 2.10
H 0.47 2.44 -3.90
N 3.09 -0.94 2.43
H -2.38 -3.72 -0.73
Si -2.36 -1.65 0.67
H -2.04 -2.06 3.06
C -1.78 -0.12 -1.83
H -0.22 0.26 1.10
C 2.60 0.21 0.43
H 0.37 3.60 -2.57
SMILES: C#C/C(=N/[C@H]1CCNO1)c1cc([Si](C)(C)C)c([N+](=O)[O-])cc1C

44
C16H21N3O3Si
H -2.97 -0.46 -3.12
H 0.61 1.26 -0.46
C -1.39 -0.28 -1.11
C 4.12 1.25 1.90
H 4.91 1.95 1.64
C -0.76 -0.21 0.24
H 3.35 3.48 -0.19
C -0.53 -0.84 2.53
N 1.20 0.09 3.96
N -1.94 -1.37 -1.51
C -1.26 1.88 -2.63
C -1.32 0.90 -1.93
H 2.21 3.29 3.77
H 4.23 0.38 1.25
H 2.75 1.99 -0.89
O -3.63 -2.33 -2.77
C 1.02 0.83 1.60
H -2.51 -3.72 -1.99
H 1.62 3.27 -0.43
C -2.55 -1.41 -2.82
H -1.64 -1.48 -4.79
C 2.54 2.76 -0.14
C -2.06 -3.46 -3.94
H -2.11 -2.86 0.78
C 0.31 0.67 0.40
Si 2.47 2.07 1.60
C -1.21 -0.99 1.32
C -1.57 -2.01 -3.84
O 2.12 0.88 4.09
H -0.83 -1.40 3.39
H -2.71 -2.15 2.28
O 0.78 -0.64 4.85
H -1.27 -4.20 -3.83
H -1.22 2.75 -3.25
H 4.26 0.93 2.92
N -3.04 -3.63 -2.86
C 2.14 3.53 2.71
H 1.14 3.94 2.52
H -0.54 -1.94 -3.48
C -2.38 -1.93 1.27
C 0.55 0.03 2.64
H -2.57 -3.63 -4.89
H 2.85 4.32 2.49
H -3.21 -1.51 0.71
SMILES: C#C/C(=N\[C@H]1CCNO1)c1cc([Si](C)(C)C)c([N+](=O)[O-])cc1C